Conformers, calculated (isolated molecules, atoms numbered as in the SMILES, hydrogens last, ±0.4 kJ/mol)

CCOc1ncc2[nH]nnc2n1

{"conformer": "1", "shape": "C1-C2-O3-C4 180°; C2-O3-C4-N5 -180°", "relative_energy_kj_per_mol": 0.0}
{"conformer": "2", "shape": "C1-C2-O3-C4 -81°; C2-O3-C4-N5 179°", "relative_energy_kj_per_mol": 1.9}
{"conformer": "3", "shape": "C1-C2-O3-C4 -180°; C2-O3-C4-N5 0°", "relative_energy_kj_per_mol": 7.4}
{"conformer": "4", "shape": "C1-C2-O3-C4 81°; C2-O3-C4-N5 2°", "relative_energy_kj_per_mol": 9.5}

19
CCOc1ncc2[nH]nnc2n1 conformer 1, 0.0 kJ/mol
C -2.31 -2.82 0.69
C -1.23 -1.78 0.86
O -1.17 -1.04 -0.36
C -0.27 -0.06 -0.42
N -0.29 0.59 -1.62
C 0.55 1.58 -1.79
C 1.42 1.92 -0.76
N 2.40 2.83 -0.52
N 2.90 2.66 0.72
N 2.29 1.68 1.30
C 1.36 1.19 0.42
N 0.50 0.17 0.62
H -3.27 -2.34 0.49
H -2.40 -3.41 1.60
H -2.08 -3.48 -0.14
H -0.26 -2.23 1.06
H -1.45 -1.10 1.68
H 0.53 2.09 -2.75
H 2.78 3.56 -1.10

19
CCOc1ncc2[nH]nnc2n1 conformer 2, 1.9 kJ/mol
C 2.17 -0.11 -2.14
C 1.76 -1.33 -1.35
O 0.33 -1.45 -1.27
C -0.29 -0.72 -0.35
N -1.64 -0.90 -0.38
C -2.37 -0.24 0.50
C -1.73 0.61 1.41
N -2.07 1.44 2.43
N -0.97 2.02 2.95
N 0.08 1.60 2.31
C -0.35 0.72 1.34
N 0.41 0.06 0.46
H 3.25 -0.10 -2.25
H 1.87 0.80 -1.62
H 1.72 -0.12 -3.13
H 2.18 -1.32 -0.35
H 2.06 -2.24 -1.86
H -3.44 -0.39 0.47
H -2.97 1.66 2.83

19
CCOc1ncc2[nH]nnc2n1 conformer 3, 7.4 kJ/mol
C 3.00 2.22 -0.04
C 1.97 1.26 0.50
O 1.06 0.99 -0.58
C 0.04 0.16 -0.35
N -0.06 -0.38 0.89
C -1.06 -1.21 1.13
C -1.96 -1.48 0.11
N -3.08 -2.23 -0.09
N -3.53 -2.08 -1.35
N -2.75 -1.27 -2.00
C -1.76 -0.87 -1.13
N -0.75 -0.03 -1.39
H 3.71 2.46 0.75
H 2.53 3.14 -0.37
H 3.53 1.78 -0.87
H 1.41 1.68 1.33
H 2.41 0.32 0.83
H -1.13 -1.63 2.12
H -3.59 -2.83 0.53

19
CCOc1ncc2[nH]nnc2n1 conformer 4, 9.5 kJ/mol
C 2.94 -0.99 -0.09
C 1.78 -1.92 0.17
O 0.83 -1.33 1.08
C -0.06 -0.46 0.59
N -0.04 -0.21 -0.74
C -0.93 0.63 -1.23
C -1.84 1.23 -0.36
N -2.87 2.11 -0.42
N -3.38 2.30 0.82
N -2.73 1.59 1.68
C -1.76 0.89 1.00
N -0.87 0.04 1.51
H 3.69 -1.50 -0.69
H 3.41 -0.69 0.85
H 2.61 -0.10 -0.62
H 2.11 -2.82 0.69
H 1.28 -2.20 -0.75
H -0.90 0.83 -2.29
H -3.28 2.60 -1.19

CCOc1ncc2cc(CC(=O)c3cccs3)cc(Cl)c2n1

{"conformer": "1", "shape": "C1-C2-O3-C4 -179°; C2-O3-C4-N5 -179°; C8-C9-C10-C11 -46°; C9-C10-C11-O12 102°; C10-C11-C13-C14 0°", "relative_energy_kj_per_mol": 0.0}
{"conformer": "2", "shape": "C1-C2-O3-C4 179°; C2-O3-C4-N5 -179°; C8-C9-C10-C11 -131°; C9-C10-C11-O12 -105°; C10-C11-C13-C14 1°", "relative_energy_kj_per_mol": 0.1}
{"conformer": "3", "shape": "C1-C2-O3-C4 82°; C2-O3-C4-N5 -180°; C8-C9-C10-C11 51°; C9-C10-C11-O12 -98°; C10-C11-C13-C14 0°", "relative_energy_kj_per_mol": 1.3}
{"conformer": "4", "shape": "C1-C2-O3-C4 -81°; C2-O3-C4-N5 180°; C8-C9-C10-C11 51°; C9-C10-C11-O12 -101°; C10-C11-C13-C14 2°", "relative_energy_kj_per_mol": 1.3}
{"conformer": "5", "shape": "C1-C2-O3-C4 179°; C2-O3-C4-N5 -180°; C8-C9-C10-C11 107°; C9-C10-C11-O12 2°; C10-C11-C13-C14 -3°", "relative_energy_kj_per_mol": 2.4}

CCOc1nccc(C)n1

{"conformer": "1", "shape": "C1-C2-O3-C4 -178°; C2-O3-C4-N5 179°", "relative_energy_kj_per_mol": 0.0}
{"conformer": "2", "shape": "C1-C2-O3-C4 179°; C2-O3-C4-N5 -1°", "relative_energy_kj_per_mol": 0.2}
{"conformer": "3", "shape": "C1-C2-O3-C4 -180°; C2-O3-C4-N5 -180°", "relative_energy_kj_per_mol": 1.8}
{"conformer": "4", "shape": "C1-C2-O3-C4 -81°; C2-O3-C4-N5 -2°", "relative_energy_kj_per_mol": 2.4}
{"conformer": "5", "shape": "C1-C2-O3-C4 -81°; C2-O3-C4-N5 179°", "relative_energy_kj_per_mol": 3.6}

CCOc1nccc(F)c1O

{"conformer": "1", "shape": "C1-C2-O3-C4 -180°; C2-O3-C4-N5 0°; C8-C10-O11-H19 -180°", "relative_energy_kj_per_mol": 0.0}
{"conformer": "2", "shape": "C1-C2-O3-C4 -81°; C2-O3-C4-N5 -2°; C8-C10-O11-H19 -180°", "relative_energy_kj_per_mol": 1.3}
{"conformer": "3", "shape": "C1-C2-O3-C4 180°; C2-O3-C4-N5 0°; C8-C10-O11-H19 0°", "relative_energy_kj_per_mol": 8.7}
{"conformer": "4", "shape": "C1-C2-O3-C4 -81°; C2-O3-C4-N5 -2°; C8-C10-O11-H19 -1°", "relative_energy_kj_per_mol": 10.6}

19
CCOc1nccc(F)c1O conformer 1, 0.0 kJ/mol
C -2.20 -2.23 0.94
C -1.10 -1.68 0.07
O -0.76 -0.39 0.59
C 0.22 0.28 -0.06
N 0.82 -0.23 -1.11
C 1.78 0.51 -1.69
C 2.16 1.76 -1.23
C 1.50 2.27 -0.12
F 1.83 3.47 0.36
C 0.51 1.54 0.50
O -0.14 2.00 1.59
H -3.07 -1.59 0.91
H -2.49 -3.22 0.57
H -1.86 -2.33 1.97
H -1.42 -1.57 -0.97
H -0.21 -2.31 0.08
H 2.26 0.07 -2.55
H 2.93 2.34 -1.71
H -0.78 1.33 1.84

19
CCOc1nccc(F)c1O conformer 2, 1.3 kJ/mol
C 0.79 2.49 -0.92
C 0.25 2.15 0.45
O 0.67 0.85 0.87
C -0.01 -0.21 0.38
N -1.05 -0.06 -0.41
C -1.67 -1.18 -0.83
C -1.27 -2.45 -0.48
C -0.17 -2.57 0.36
F 0.26 -3.78 0.73
C 0.50 -1.45 0.81
O 1.57 -1.55 1.63
H 0.39 1.82 -1.67
H 0.51 3.51 -1.18
H 1.88 2.43 -0.92
H -0.84 2.19 0.46
H 0.64 2.82 1.21
H -2.52 -1.03 -1.48
H -1.78 -3.33 -0.83
H 1.85 -0.64 1.81

19
CCOc1nccc(F)c1O conformer 3, 8.7 kJ/mol
C 1.29 -2.55 -1.77
C 0.18 -1.77 -1.11
O 0.78 -0.62 -0.51
C -0.05 0.21 0.14
N -1.34 -0.03 0.21
C -2.12 0.84 0.87
C -1.65 1.97 1.48
C -0.28 2.20 1.39
F 0.27 3.29 1.96
C 0.56 1.34 0.73
O 1.90 1.53 0.62
H 0.88 -3.43 -2.25
H 2.03 -2.86 -1.04
H 1.79 -1.94 -2.53
H -0.57 -1.44 -1.83
H -0.33 -2.35 -0.35
H -3.17 0.59 0.90
H -2.29 2.66 2.01
H 2.12 2.35 1.08

19
CCOc1nccc(F)c1O conformer 4, 10.6 kJ/mol
C 1.15 -0.65 2.54
C 0.09 -1.43 1.79
O 0.30 -1.38 0.37
C -0.14 -0.29 -0.27
N -0.77 0.68 0.38
C -1.20 1.74 -0.32
C -1.02 1.88 -1.68
C -0.36 0.85 -2.33
F -0.14 0.90 -3.65
C 0.11 -0.25 -1.65
O 0.76 -1.28 -2.25
H 1.01 -0.78 3.61
H 1.08 0.41 2.30
H 2.14 -1.01 2.27
H 0.16 -2.49 2.02
H -0.90 -1.07 2.02
H -1.71 2.50 0.25
H -1.37 2.75 -2.22
H 0.81 -1.08 -3.19